Conformers, computed (gas phase, atoms numbered as in the SMILES, hydrogens last, ±0.004 eV)

**C[C@@H](c1nnsc1N(C)C)[C@@H]1Cc2c[nH]cc2N1**

{"conformer": "1", "shape": "C1-C2-C3-N4 38°; S6-C7-N8-C9 -104°; C1-C2-C11-C12 -72°", "relative_energy_ev": 0.000}
{"conformer": "2", "shape": "C1-C2-C3-N4 66°; S6-C7-N8-C9 16°; C1-C2-C11-C12 179°", "relative_energy_ev": 0.021}
{"conformer": "3", "shape": "C1-C2-C3-N4 66°; S6-C7-N8-C9 18°; C1-C2-C11-C12 62°; hydrogen bond N18-H···N4 2.20 Å", "relative_energy_ev": 0.050}
{"conformer": "4", "shape": "C1-C2-C3-N4 43°; S6-C7-N8-C9 74°; C1-C2-C11-C12 -65°", "relative_energy_ev": 0.091}

**C[C@@H](c1nnsc1N(C)C)[C@H]1Cc2c[nH]cc2N1**

{"conformer": "1", "shape": "C1-C2-C3-N4 62°; S6-C7-N8-C9 109°; C1-C2-C11-C12 65°", "relative_energy_ev": 0.000}
{"conformer": "2", "shape": "C1-C2-C3-N4 41°; S6-C7-N8-C9 24°; C1-C2-C11-C12 165°", "relative_energy_ev": 0.055}

**CC(=O)NC[C@@H](C)C[N+](=O)[O-]**

{"conformer": "1", "shape": "C1-C2-N4-C5 179°; C2-N4-C5-C6 -76°; N4-C5-C6-C7 -176°; C5-C6-C8-N9 -60°; C6-C8-N9-O10 -96°", "relative_energy_ev": 0.000}
{"conformer": "2", "shape": "C1-C2-N4-C5 175°; C2-N4-C5-C6 101°; N4-C5-C6-C7 -68°; C5-C6-C8-N9 52°; C6-C8-N9-O10 -96°", "relative_energy_ev": 0.002}
{"conformer": "3", "shape": "C1-C2-N4-C5 178°; C2-N4-C5-C6 -76°; N4-C5-C6-C7 166°; C5-C6-C8-N9 58°; C6-C8-N9-O10 76°", "relative_energy_ev": 0.026}
{"conformer": "4", "shape": "C1-C2-N4-C5 -175°; C2-N4-C5-C6 -96°; N4-C5-C6-C7 -62°; C5-C6-C8-N9 176°; C6-C8-N9-O10 114°", "relative_energy_ev": 0.060}
{"conformer": "5", "shape": "C1-C2-N4-C5 178°; C2-N4-C5-C6 76°; N4-C5-C6-C7 66°; C5-C6-C8-N9 -72°; C6-C8-N9-O10 75°", "relative_energy_ev": 0.082}

**CC(=O)C[C@@H](CO)Cc1ccco1**

{"conformer": "1", "shape": "C1-C2-C4-C5 -152°; C2-C4-C5-C6 -76°; C4-C5-C6-O7 80°; C5-C6-O7-H22 -43°; C4-C5-C8-C9 45°; hydrogen bond O7-H···O3 1.86 Å", "relative_energy_ev": 0.000}
{"conformer": "2", "shape": "C1-C2-C4-C5 -171°; C2-C4-C5-C6 80°; C4-C5-C6-O7 -48°; C5-C6-O7-H22 -43°; C4-C5-C8-C9 62°; hydrogen bond O7-H···O3 2.15 Å", "relative_energy_ev": 0.068}
{"conformer": "3", "shape": "C1-C2-C4-C5 175°; C2-C4-C5-C6 -64°; C4-C5-C6-O7 -56°; C5-C6-O7-H22 177°; C4-C5-C8-C9 50°", "relative_energy_ev": 0.083}
{"conformer": "4", "shape": "C1-C2-C4-C5 162°; C2-C4-C5-C6 173°; C4-C5-C6-O7 -59°; C5-C6-O7-H22 -66°; C4-C5-C8-C9 -55°", "relative_energy_ev": 0.083}
{"conformer": "5", "shape": "C1-C2-C4-C5 162°; C2-C4-C5-C6 177°; C4-C5-C6-O7 -175°; C5-C6-O7-H22 65°; C4-C5-C8-C9 -38°", "relative_energy_ev": 0.086}

**C#C[C@@H](C=C)N/C=C/C(C)C**

{"conformer": "1", "shape": "C2-C3-C4-C5 3°; C2-C3-N6-C7 65°; C3-N6-C7-C8 11°; C7-C8-C9-C10 -120°", "relative_energy_ev": 0.000}
{"conformer": "2", "shape": "C2-C3-C4-C5 139°; C2-C3-N6-C7 65°; C3-N6-C7-C8 13°; C7-C8-C9-C10 122°", "relative_energy_ev": 0.015}
{"conformer": "3", "shape": "C2-C3-C4-C5 -1°; C2-C3-N6-C7 -59°; C3-N6-C7-C8 141°; C7-C8-C9-C10 125°", "relative_energy_ev": 0.033}
{"conformer": "4", "shape": "C2-C3-C4-C5 139°; C2-C3-N6-C7 64°; C3-N6-C7-C8 13°; C7-C8-C9-C10 126°", "relative_energy_ev": 0.036}
{"conformer": "5", "shape": "C2-C3-C4-C5 -13°; C2-C3-N6-C7 -57°; C3-N6-C7-C8 -13°; C7-C8-C9-C10 -122°", "relative_energy_ev": 0.054}

**OB(O)[C@@H]1CCC[C@H]1OC(F)(F)F**

{"conformer": "1", "shape": "H14-O1-B2-O3 1°; O1-B2-O3-H15 180°; O1-B2-C4-C5 -16°; C7-C8-O9-C10 -83°; C8-O9-C10-F11 178°; hydrogen bond O3-H···O9 2.22 Å", "relative_energy_ev": 0.000}
{"conformer": "2", "shape": "H14-O1-B2-O3 -1°; O1-B2-O3-H15 179°; O1-B2-C4-C5 92°; C7-C8-O9-C10 -152°; C8-O9-C10-F11 66°", "relative_energy_ev": 0.026}
{"conformer": "3", "shape": "H14-O1-B2-O3 -180°; O1-B2-O3-H15 180°; O1-B2-C4-C5 -14°; C7-C8-O9-C10 -83°; C8-O9-C10-F11 56°; hydrogen bond O3-H···O9 2.25 Å", "relative_energy_ev": 0.113}
{"conformer": "4", "shape": "H14-O1-B2-O3 -1°; O1-B2-O3-H15 0°; O1-B2-C4-C5 108°; C7-C8-O9-C10 -152°; C8-O9-C10-F11 66°", "relative_energy_ev": 0.138}
{"conformer": "5", "shape": "H14-O1-B2-O3 0°; O1-B2-O3-H15 -1°; O1-B2-C4-C5 -101°; C7-C8-O9-C10 -90°; C8-O9-C10-F11 176°", "relative_energy_ev": 0.159}